Reaction enthalpies from bond strengths (computed, isolated molecules, 298.15 K, bond dissociation enthalpies in kJ/mol, ±3 kJ/mol)

CC(C)CC(=O)c1cccc(C(F)(F)F)c1 + hydrogen sulfide, S → O=C(CS)c1cccc(C(F)(F)F)c1 + propane, CCC
Broken: C-C in CC(C)CC(=O)c1cccc(C(F)(F)F)c1 346.1, S-H in hydrogen sulfide, S 380.5
Formed: C-S in O=C(CS)c1cccc(C(F)(F)F)c1 284.1, C-H in propane, CCC 411.8
ΔH = 726.6 - 695.9 = 30.7 kJ/mol

CC(C)CC(=O)c1cccc(Cl)c1 + hydrogen peroxide, OO → water, O + CC(C)CC(=O)c1cc(O)cc(Cl)c1
Broken: H-C in CC(C)CC(=O)c1cccc(Cl)c1 472.1, O-O in hydrogen peroxide, OO 209.5
Formed: H-O in water, O 496.4, C-O in CC(C)CC(=O)c1cc(O)cc(Cl)c1 468.5
ΔH = 681.6 - 964.9 = -283.3 kJ/mol